Isomers (calculated, gas phase, 298.15 K, machine-learned potential, ±0.3 kcal/mol)

C7H8N2O

isomer,ΔH relative to the lowest isomer listed (kcal/mol)
N#C/C(=C/C(N)=O)C1CC1,0.0
N#C/C(=C\C(N)=O)C1CC1,1.8

C6H6FN

isomer,ΔH relative to the lowest isomer listed (kcal/mol)
Cc1cccnc1F,0.0
Cc1ncccc1F,4.9
Cc1ccncc1F,6.2
C=Cc1ccc(F)[nH]1,23.9
N#C/C(=C/F)C1CC1,45.8
CC#CC[C@H](F)C#N,51.4
N#CCC#CCCF,52.2
N#CCCC#CCF,52.5